Reaction enthalpies from bond strengths (calculated, gas phase, 298.15 K, bond dissociation enthalpies in kJ/mol, machine-learned potential, ±1.9 kJ/mol)

O=C(Cl)C1CO1 + ClCl -> O=C(Cl)Cl + ClC1CO1: ΔH -79 kJ/mol
  broken: C-C in O=C(Cl)C1CO1 372, Cl-Cl in ClCl 242
  formed: C-Cl in O=C(Cl)Cl 320, C-Cl in ClC1CO1 373